Calculated geometry (gas phase, Å, at the energy minimum)

**CP(C)[C@H]1CC[C@H](C(F)(F)F)CC1, C9H16F3P**

29
CP(C)[C@H]1CC[C@H](C(F)(F)F)CC1
F 0.477 -3.230 3.064
C -1.035 -0.505 -0.677
P -0.725 2.257 -0.846
C 0.764 -0.765 1.628
H -1.223 -0.533 -1.751
H -1.429 1.414 -3.028
H 1.716 -0.985 1.139
C -0.237 -1.862 1.278
H -1.994 -0.289 -0.194
C 0.254 0.596 1.165
H 0.946 -0.752 2.703
C 0.775 3.296 -0.622
H 0.887 0.438 -0.884
H -1.168 -1.686 1.825
C -0.048 0.611 -0.334
C -0.639 2.073 -2.674
F 1.397 -3.570 1.146
H 1.660 2.837 -1.068
F -0.641 -4.179 1.488
H -0.660 0.848 1.712
H 0.993 1.359 1.414
H 0.605 4.262 -1.096
H -1.269 -2.640 -0.453
H 0.327 1.683 -2.999
H -0.795 3.050 -3.132
C 0.251 -3.211 1.743
H 0.961 3.477 0.435
C -0.532 -1.871 -0.220
H 0.384 -2.123 -0.760

Rotational constants (GHz): 1.762, 0.296, 0.275

**CN(C)C1=C[C@@H]1C(=O)O, C6H9NO2**

18
CN(C)C1=C[C@@H]1C(=O)O
C -0.391 0.076 -0.683
C 0.769 -1.871 -1.361
O 1.017 2.006 1.004
H 0.403 -1.659 -2.362
C -0.185 2.036 0.919
H -2.081 1.327 0.127
C 0.232 -1.493 0.999
N -0.083 -1.208 -0.391
C -0.486 1.095 -1.476
H 1.240 -1.158 1.264
H -0.485 -0.987 1.640
O -0.950 2.777 1.752
H -0.337 3.222 2.350
H 1.808 -1.534 -1.284
H 0.157 -2.566 1.166
C -1.012 1.279 -0.063
H 0.732 -2.946 -1.194
H -0.347 1.604 -2.407

Rotational constants (GHz): 3.182, 1.041, 0.929